Computed conformers (gas phase, atoms numbered as in the SMILES, hydrogens last, ±0.1 kcal/mol)

**O=C(Nc1ccnnn1)[C@@H]1CCc2nc[nH]c21**

conformer,shape,energy above the lowest (kcal/mol)
1,O1-C2-N3-C4 3°; C2-N3-C4-C5 0°; O1-C2-C10-C11 -98°,0.00
2,O1-C2-N3-C4 2°; C2-N3-C4-C5 -2°; O1-C2-C10-C11 141°,0.17
3,O1-C2-N3-C4 3°; C2-N3-C4-C5 1°; O1-C2-C10-C11 -95°,0.44
4,O1-C2-N3-C4 4°; C2-N3-C4-C5 -2°; O1-C2-C10-C11 20°,1.86
5,O1-C2-N3-C4 4°; C2-N3-C4-C5 -3°; O1-C2-C10-C11 17°,2.00

**O=C(Nc1ccnnn1)NC1CCCCC1**

conformer,shape,energy above the lowest (kcal/mol)
1,O1-C2-N3-C4 -177°; C2-N3-C4-C5 178°; O1-C2-N10-C11 4°; C2-N10-C11-C12 82°; N10 on C11 equatorial; hydrogen bond N10-H···N9 1.94 Å,0.00
2,O1-C2-N3-C4 1°; C2-N3-C4-C5 6°; O1-C2-N10-C11 -7°; C2-N10-C11-C12 -76°; N10 on C11 equatorial,1.45
3,O1-C2-N3-C4 180°; C2-N3-C4-C5 -180°; O1-C2-N10-C11 0°; C2-N10-C11-C12 63°; N10 on C11 equatorial; hydrogen bond N10-H···N9 1.92 Å,1.52
4,O1-C2-N3-C4 1°; C2-N3-C4-C5 -1°; O1-C2-N10-C11 168°; C2-N10-C11-C12 -70°; N10 on C11 equatorial,2.49
5,O1-C2-N3-C4 -4°; C2-N3-C4-C5 1°; O1-C2-N10-C11 174°; C2-N10-C11-C12 70°; N10 on C11 equatorial,5.24

**O=C(Nc1ccnnn1)c1ccccc1**

conformer,shape,energy above the lowest (kcal/mol)
1,O1-C2-N3-C4 -2°; C2-N3-C4-C5 -4°; O1-C2-C10-C11 -21°,0.00
2,O1-C2-N3-C4 153°; C2-N3-C4-C5 -8°; O1-C2-C10-C11 136°,5.93

**O=C(Nc1ccno1)[C@@H]1CCC[C@@H]2C[C@H](C(F)(F)F)NC[C@H]2C1**

conformer,shape,energy above the lowest (kcal/mol)
1,O1-C2-N3-C4 3°; C2-N3-C4-C5 -4°; O1-C2-C9-C10 31°; C14-C15-C16-F17 64°; C12 on C13 equatorial; C16 on C15 equatorial; C23 on C22 equatorial,0.00
2,O1-C2-N3-C4 -1°; C2-N3-C4-C5 0°; O1-C2-C9-C10 -150°; C14-C15-C16-F17 64°; C12 on C13 equatorial; C16 on C15 equatorial; C23 on C22 equatorial,0.35
3,O1-C2-N3-C4 180°; C2-N3-C4-C5 -177°; O1-C2-C9-C10 25°; C14-C15-C16-F17 53°; C12 on C13 equatorial; C16 on C15 equatorial; C23 on C22 equatorial,3.78
4,O1-C2-N3-C4 -1°; C2-N3-C4-C5 2°; O1-C2-C9-C10 105°; C14-C15-C16-F17 172°,4.47

**O=C(Nc1ccno1)[C@@H]1CCC[C@H]2C[C@@H](C(F)(F)F)NC[C@H]2C1**

conformer,shape,energy above the lowest (kcal/mol)
1,O1-C2-N3-C4 4°; C2-N3-C4-C5 -3°; O1-C2-C9-C10 38°; C14-C15-C16-F17 -172°; C12 on C13 equatorial; C16 on C15 equatorial; C23 on C22 axial,0.00
2,O1-C2-N3-C4 -3°; C2-N3-C4-C5 2°; O1-C2-C9-C10 84°; C14-C15-C16-F17 66°; C12 on C13 equatorial; C16 on C15 equatorial; C23 on C22 axial,1.56
3,O1-C2-N3-C4 0°; C2-N3-C4-C5 0°; O1-C2-C9-C10 -125°; C14-C15-C16-F17 68°; C12 on C13 equatorial; C16 on C15 equatorial; C23 on C22 axial,2.45
4,O1-C2-N3-C4 0°; C2-N3-C4-C5 1°; O1-C2-C9-C10 -147°; C14-C15-C16-F17 -172°; C12 on C13 equatorial; C16 on C15 equatorial; C23 on C22 axial,2.70
5,O1-C2-N3-C4 -2°; C2-N3-C4-C5 3°; O1-C2-C9-C10 98°; C14-C15-C16-F17 -175°,3.46

**O=C(Nc1ccno1)[C@@H]1CCC[C@H]2C[C@H](C(F)(F)F)NC[C@@H]2C1**

conformer,shape,energy above the lowest (kcal/mol)
1,O1-C2-N3-C4 -3°; C2-N3-C4-C5 3°; O1-C2-C9-C10 85°; C14-C15-C16-F17 175°; C12 on C13 equatorial; C16 on C15 axial; C23 on C22 equatorial,0.00
2,O1-C2-N3-C4 -2°; C2-N3-C4-C5 1°; O1-C2-C9-C10 75°; C14-C15-C16-F17 67°,1.33
3,O1-C2-N3-C4 2°; C2-N3-C4-C5 -1°; O1-C2-C9-C10 43°; C14-C15-C16-F17 -175°,1.33
4,O1-C2-N3-C4 -1°; C2-N3-C4-C5 0°; O1-C2-C9-C10 -154°; C14-C15-C16-F17 -176°,2.31
5,O1-C2-N3-C4 5°; C2-N3-C4-C5 1°; O1-C2-C9-C10 21°; C14-C15-C16-F17 53°; C12 on C13 equatorial; C16 on C15 axial; C23 on C22 equatorial,2.93